**Reaction thermochemistry, calculated (gas phase, 298.15 K, ±0.7 kcal/mol)**

reaction: ΔH (kcal/mol)
- NCCNC(=O)CN + CS(=O)(=O)O ⇌ CS(=O)(=O)OCC(=O)NCCN + N: 0.8
- CC(=O)NCCN + COS(C)(=O)=O ⇌ CS(=O)(=O)OCC(=O)NCCN + C: -3.7
- CS(=O)(=O)O + NCCNC(=O)CO ⇌ CS(=O)(=O)OCC(=O)NCCN + O: -1.6
- CS(=O)(=O)OCC(=O)O + NCCN ⇌ CS(=O)(=O)OCC(=O)NCCN + O: -9.0